Enthalpies of homolysis, calculated (gas phase, 298.15 K, some bonds left out, machine-learned potential, ±0.5 kcal/mol)

**C=Cc1cccc(OCCN)c1**

bond,radicals formed,enthalpy of homolysis (kcal/mol)
C-C,[CH]=C (vinyl radical) + NCCOc1c[c]ccc1,115.8
C-H,C=Cc1[c]ccc(OCCN)c1 + [H] (hydrogen atom),113.3
C-H,C=Cc1cc[c]c(OCCN)c1 + [H] (hydrogen atom),113.2
C-H,C=Cc1c[c]cc(OCCN)c1 + [H] (hydrogen atom),112.5
C-H,C=Cc1[c]c(OCCN)ccc1 + [H] (hydrogen atom),112.3
C-H,[CH]=Cc1cccc(OCCN)c1 + [H] (hydrogen atom),110.8
C-H,C=[C]c1cccc(OCCN)c1 + [H] (hydrogen atom),103.3
C-O,C=Cc1c[c]ccc1 + NCC[O],102.2
N-H,C=Cc1cccc(OCC[NH])c1 + [H] (hydrogen atom),100.9
C-H,C=Cc1cccc(O[CH]CN)c1 + [H] (hydrogen atom),96.8
C-H,C=Cc1cccc(OC[CH]N)c1 + [H] (hydrogen atom),92.1
C-N,[CH2]COc1cccc(C=C)c1 + [NH2] (amino radical),87.2
C-C,[CH2]Oc1cccc(C=C)c1 + [CH2]N,81.7
C-O,C=Cc1cccc([O])c1 + [CH2]CN,68.9

**CCCNC(=O)c1cccc(C#N)c1**

bond,radicals formed,enthalpy of homolysis (kcal/mol)
C-C,CCCNC(=O)c1c[c]ccc1 + [C]#N,133.3
C-H,CCCNC(=O)c1cc[c]c(C#N)c1 + [H] (hydrogen atom),114.7
C-H,CCCNC(=O)c1c[c]cc(C#N)c1 + [H] (hydrogen atom),113.5
C-H,CCCNC(=O)c1[c]c(C#N)ccc1 + [H] (hydrogen atom),112.4
C-H,CCCNC(=O)c1[c]ccc(C#N)c1 + [H] (hydrogen atom),111.5
N-H,CCC[N]C(=O)c1cccc(C#N)c1 + [H] (hydrogen atom),106.3
C-H,[CH2]CCNC(=O)c1cccc(C#N)c1 + [H] (hydrogen atom),101.6
C-C,CCCN[C]=O + N#Cc1c[c]ccc1,101.1
C-H,C[CH]CNC(=O)c1cccc(C#N)c1 + [H] (hydrogen atom),99.7
C-N,CCC[NH] + N#Cc1cccc([C]=O)c1,97.6
C-N,[CH2]CC + N#Cc1cccc(C([NH])=O)c1,95.5
C-H,CC[CH]NC(=O)c1cccc(C#N)c1 + [H] (hydrogen atom),93.0
C-C,[CH3] (methyl radical) + [CH2]CNC(=O)c1cccc(C#N)c1,90.5
C-C,[CH2]C (ethyl radical) + [CH2]NC(=O)c1cccc(C#N)c1,82.8

**O=C(CC1CC1)Nc1ccccc1**

bond,radicals formed,enthalpy of homolysis (kcal/mol)
C-H,O=C(CC1CC1)Nc1cc[c]cc1 + [H] (hydrogen atom),113.4
C-H,O=C(CC1CC1)Nc1[c]cccc1 + [H] (hydrogen atom),113.0
C-H,O=C(CC1CC1)Nc1c[c]ccc1 + [H] (hydrogen atom),112.5
C-N,[NH]C(=O)CC1CC1 + [c]1ccccc1 (phenyl radical),110.9
C-H,O=C(CC1[CH]C1)Nc1ccccc1 + [H] (hydrogen atom),109.0
C-H,O=C(C[C]1CC1)Nc1ccccc1 + [H] (hydrogen atom),106.2
N-H,O=C(CC1CC1)[N]c1ccccc1 + [H] (hydrogen atom),96.9
C-C,[CH2]C(=O)Nc1ccccc1 + [CH]1CC1,95.5
C-H,O=C([CH]C1CC1)Nc1ccccc1 + [H] (hydrogen atom),93.4
C-C,O=[C]Nc1ccccc1 + [CH2]C1CC1,85.3
C-N,O=[C]CC1CC1 + [NH]c1ccccc1,84.2

**[SiH3]C=CC=CCc1ccccc1**

bond,radicals formed,enthalpy of homolysis (kcal/mol)
C-C,[CH]=C[SiH3] + [CH]=CCc1ccccc1,114.9
C-H,[SiH3]C=CC=CCc1cc[c]cc1 + [H] (hydrogen atom),112.9
C-H,[SiH3]C=CC=CCc1[c]cccc1 + [H] (hydrogen atom),112.7
C-H,[SiH3]C=CC=CCc1c[c]ccc1 + [H] (hydrogen atom),112.6
C-H,[SiH3]C=CC=[C]Cc1ccccc1 + [H] (hydrogen atom),108.8
C-H,[SiH3][C]=CC=CCc1ccccc1 + [H] (hydrogen atom),104.3
C-H,[SiH3]C=C[C]=CCc1ccccc1 + [H] (hydrogen atom),101.8
C-H,[SiH3]C=[C]C=CCc1ccccc1 + [H] (hydrogen atom),99.2
C-Si,[SiH3] + [CH]=CC=CCc1ccccc1,98.8
C-C,[CH]=CC=C[SiH3] + [CH2]c1ccccc1 (benzyl radical),90.2
Si-H,[SiH2]C=CC=CCc1ccccc1 + [H] (hydrogen atom),89.5
C-C,[CH2]C=CC=C[SiH3] + [c]1ccccc1 (phenyl radical),82.8
C-H,[SiH3]C=CC=C[CH]c1ccccc1 + [H] (hydrogen atom),77.4

**O=S(=O)(O)OC=CCBr**

bond,radicals formed,enthalpy of homolysis (kcal/mol)
C-H,O=S(=O)(O)O[C]=CCBr + [H] (hydrogen atom),112.8
C-H,O=S(=O)(O)OC=[C]CBr + [H] (hydrogen atom),112.3
O-H,[O]S(=O)(=O)OC=CCBr + [H] (hydrogen atom),111.4
C-C,[CH]=COS(=O)(=O)O + [CH2]Br,104.8
C-O,[O]S(=O)(=O)O + [CH]=CCBr,101.7
O-S,O=[S](=O)OC=CCBr + [OH] (hydroxyl radical),93.8
C-H,O=S(=O)(O)OC=C[CH]Br + [H] (hydrogen atom),87.4
O-S,O=[S](=O)O + [O]C=CCBr,57.9
C-Br,[CH2]C=COS(=O)(=O)O + [Br] (bromine atom),56.4

**CC(=O)OC(C)N=[N+]=[N-]**

bond,radicals formed,enthalpy of homolysis (kcal/mol)
C-H,[CH2]C(N=[N+]=[N-])OC(C)=O + [H] (hydrogen atom),104.3
C-O,C[C]=O (acetyl radical) + CC([O])N=[N+]=[N-],99.0
C-H,[CH2]C(=O)OC(C)N=[N+]=[N-] + [H] (hydrogen atom),98.6
C-C,[CH3] (methyl radical) + CC(N=[N+]=[N-])O[C]=O,95.3
C-H,C[C](N=[N+]=[N-])OC(C)=O + [H] (hydrogen atom),94.7
C-C,CC(=O)O[CH]N=[N+]=[N-] + [CH3] (methyl radical),86.7
C-O,CC([O])=O + C[CH]N=[N+]=[N-],83.2
C-N,C[CH]OC(C)=O + [N]=[N+]=[N-],74.0

**COC(=O)C(=O)P(C)C**

bond,radicals formed,enthalpy of homolysis (kcal/mol)
C-H,[CH2]OC(=O)C(=O)P(C)C + [H] (hydrogen atom),99.5
C-H,[CH2]P(C)C(=O)C(=O)OC + [H] (hydrogen atom),98.0
C-O,C[O] (methoxy radical) + CP(C)C(=O)[C]=O,95.4
C-P,COC(=O)C(=O)[P]C + [CH3] (methyl radical),74.3
C-C,CO[C]=O + CP(C)[C]=O,73.3
C-P,COC(=O)[C]=O + C[P]C,65.6

**CC(=O)C(O)C(=O)CO**

bond,radicals formed,enthalpy of homolysis (kcal/mol)
O-H,CC(=O)C(O)C(=O)C[O] + [H] (hydrogen atom),109.6
O-H,CC(=O)C([O])C(=O)CO + [H] (hydrogen atom),109.5
C-H,[CH2]C(=O)C(O)C(=O)CO + [H] (hydrogen atom),95.8
C-O,[CH2]C(=O)C(O)C(C)=O + [OH] (hydroxyl radical),88.8
C-O,CC(=O)[CH]C(=O)CO + [OH] (hydroxyl radical),88.7
C-C,[CH3] (methyl radical) + O=[C]C(O)C(=O)CO,88.6
C-C,CC(=O)C(O)[C]=O + [CH2]O,84.1
C-H,CC(=O)C(O)C(=O)[CH]O + [H] (hydrogen atom),79.4
C-H,CC(=O)[C](O)C(=O)CO + [H] (hydrogen atom),76.3
C-C,CC(=O)[CH]O + O=[C]CO,67.3
C-C,C[C]=O (acetyl radical) + O=C([CH]O)CO,65.8